**Geometry, calculated (isolated molecules, Å, at the energy minimum)**

50
C19H28N2O
C 0.8153 2.6924 -1.1857
H -3.4537 0.3819 -1.2854
H -0.2482 1.7328 1.2800
C 3.6360 -1.7847 2.3296
H -2.2258 2.5768 -1.9193
H 1.0530 2.4070 -0.1583
C -0.0821 -4.7523 0.2511
H 1.0505 0.8980 -2.3691
H -3.7158 2.6920 0.7336
H -1.2802 -0.0082 -1.9657
C -1.2422 1.3043 1.1576
H -0.6076 -4.5056 -0.6694
C -3.5809 2.3325 -0.2859
H 1.7698 2.9562 -1.6455
C -1.7029 1.2568 -0.2958
C -0.4640 -1.5928 -0.0563
C -0.7011 0.5386 -1.2203
H -1.2305 0.2974 1.5750
N 0.3215 -2.3647 0.7782
C -0.0554 3.9548 -1.1996
C 3.9398 -2.0807 -0.0392
H 0.5288 4.7890 -0.8055
H -1.2988 -3.4478 1.4583
C 1.7230 -2.1759 0.9102
H 0.2523 -3.8677 2.1934
H -0.4957 -5.6788 0.6485
O -1.6164 -1.9038 -0.3243
H -0.2952 1.8999 -2.8359
C -1.3812 3.8706 -0.4412
H 2.1434 -2.4418 -1.1722
C 2.5694 -2.2539 -0.1965
H -1.9310 1.8976 1.7588
H -0.2676 4.1953 -2.2461
H 0.9691 -0.1440 -0.1101
H 4.5885 -2.1385 -0.9017
C 4.4765 -1.8494 1.2232
C 2.2635 -1.9397 2.1737
C -0.2460 -3.6238 1.2554
H 1.5994 -1.8748 3.0249
H 4.0469 -1.6021 3.3124
H -4.4261 2.6596 -0.8883
C -3.1958 0.8348 -0.3288
N 0.1205 -0.4601 -0.5484
H -1.9657 4.7707 -0.6503
H 5.5426 -1.7216 1.3443
C 0.2348 1.5032 -1.9686
C -2.1708 2.6413 -0.8275
H -1.1973 3.8654 0.6361
H -3.5378 0.1836 0.4725
H 0.9710 -4.9195 0.0239

Structure: CCN(C(=O)N[C@@H]1CCCC[C@@H]2CC[C@]21C)c1ccccc1

50
C19H28N2O
C 2.3358 1.8936 -2.2777
H 0.1197 -2.0186 -3.2777
C 2.1172 -1.4246 -2.8320
H -0.1838 -0.2891 0.1987
H -1.3368 -3.7380 3.1955
C -1.0128 0.0777 2.6922
C -1.9268 0.6602 -0.2257
H 2.3025 -0.8145 -3.7186
H -3.8585 1.2232 2.8354
H 4.1031 1.1439 -0.0980
C 0.1547 0.9636 -1.4725
H -3.9344 2.2516 1.3935
H 3.3834 2.0736 -2.0372
C 2.3864 -0.0994 -0.6669
C -1.9367 -2.0462 2.0250
H 0.3085 0.4907 -3.5752
H -5.3880 1.4330 1.9796
C 0.6088 -1.3738 -2.5451
C 3.0634 -0.9796 -1.6939
H 1.7002 -0.7152 -0.0784
C -0.4255 -1.9256 3.8990
H 1.2696 1.6729 0.9742
O -2.5542 1.3759 -0.9927
H 0.1189 -2.4125 4.6952
H -0.9342 1.1458 2.5421
C -3.9859 0.1466 0.9638
H -0.2979 1.9220 -1.7312
C -1.8243 -0.6694 1.8371
H 3.9185 -0.4521 -2.1221
H -1.1237 -0.1100 -2.7781
H 0.3224 0.0328 4.3666
C 1.6284 1.1702 -1.1370
H -2.5628 -2.6179 1.3534
C -1.2450 -2.6702 3.0574
H 2.3019 1.3388 -3.2130
C -0.0455 0.0099 -2.6603
H 0.3862 -1.8217 -1.5717
C -0.3090 -0.5516 3.7125
C 2.0308 1.8250 0.2113
H 2.3783 -2.4446 -3.1180
H 3.3702 0.3652 1.3146
H -4.4141 0.2831 -0.0254
C 3.1689 0.7816 0.3298
H 2.3064 2.8782 0.1768
H 1.8627 2.8632 -2.4424
N -2.5495 -0.0458 0.7869
H 3.4700 -1.8582 -1.1878
N -0.5707 0.4909 -0.3037
H -4.3866 -0.7725 1.3917
C -4.3102 1.3377 1.8500

Structure: CCN(C(=O)N[C@@H]1CCCC[C@H]2CC[C@@]21C)c1ccccc1

39
C13H19ClN4OS
C 1.2450 0.2100 3.5230
C -0.5081 1.0620 -1.4560
C -2.5793 1.4610 0.9707
C -2.6579 2.0458 -0.4388
C 2.1533 0.3919 4.5876
N 1.3661 -0.6128 -1.1759
S 3.5846 0.2035 2.6188
H -3.2247 1.9703 1.6841
H 2.8288 -2.5405 -3.5771
H -2.1494 3.0042 -0.5414
C 2.0572 -0.3354 -0.0249
H -0.1889 1.5517 -2.3740
H -3.7037 2.1936 -0.7150
H 0.2980 -0.2968 1.0397
N -0.9053 -0.9154 -0.3225
N 3.4229 0.4150 4.2515
Cl -0.4663 0.1263 3.6934
H 2.7497 -2.8759 -1.8431
O 3.2788 -0.3244 0.0329
H 1.7002 -0.3476 -3.2085
C 2.1594 -0.8790 -2.3736
H -2.4888 0.9259 -2.3080
C -0.0544 -0.3915 -1.3884
H 3.1475 -0.4589 -2.2127
C -2.2597 -0.3806 -0.5560
H -0.0777 1.6007 -0.6097
H -0.8976 -1.9275 -0.3061
C 1.8964 0.0899 2.3190
N 1.2959 -0.0871 1.0949
H -1.5581 1.5241 1.3503
C -2.9648 -0.0012 0.7490
H 1.8614 0.5067 5.6216
H -2.6789 -0.6603 1.5678
H -4.0456 -0.0775 0.6125
C 2.2551 -2.3657 -2.6676
C -2.0299 0.9602 -1.3210
H -0.2738 -0.8794 -2.3459
H -2.8529 -1.0808 -1.1490
H 1.2656 -2.8044 -2.8016

Structure: CCN(C(=O)Nc1sncc1Cl)[C@@H]1C[C@@H]2CCC[C@@H]2N1

42
C12H21N5O3S
C -1.0508 -2.8981 1.5429
H 3.7305 2.3632 1.5379
N 2.0145 -0.9063 -2.7867
C -3.6662 -1.0019 -1.2501
H 2.7292 -1.2778 -0.7995
C 2.7007 0.9672 0.2724
S -4.9894 1.3304 -1.7474
H -1.9829 -1.4690 2.8729
N 2.4256 0.7141 -1.1394
H 3.3020 0.1369 0.6428
C -1.0130 2.1687 1.2634
O 0.7108 -0.9416 -0.9059
H 1.2236 1.3616 -2.7135
C 3.4489 2.2697 0.4899
H -1.9736 -3.3880 1.2357
H 2.9348 -0.7526 -3.1763
C 0.6037 -1.7728 0.1492
H -0.1745 2.4140 1.9061
C 1.4972 1.6809 -1.7133
O -0.8599 0.7802 0.9646
H 1.9765 2.6547 -1.7750
H 0.5849 1.7727 -1.1125
H -0.2689 -1.7592 3.1935
C -1.7987 0.2388 0.1825
N -2.7571 0.9900 -0.3177
C -1.2042 -2.2315 2.8989
H -1.4759 -2.9690 3.6532
C -3.6922 0.3693 -1.0496
C -1.7314 -1.1532 -0.0602
H 2.8428 3.1369 0.2330
H -0.9852 2.7642 0.3538
H -4.5363 2.4804 -1.2400
N -2.6768 -1.7525 -0.7524
C 2.0623 -0.6383 -1.3734
H -1.9558 2.3461 1.7763
H -0.2567 -3.6388 1.5666
H 4.3538 2.2928 -0.1156
N -0.7055 -1.9400 0.4969
H 1.7583 -1.8715 -2.9422
H 1.7674 0.9691 0.8532
O 1.5258 -2.3341 0.6994
H -4.4381 -1.5056 -1.8144

Structure: CCN(C(=O)O[C@@H](N)N(C)CC)c1ncc(S)nc1OC

39
C12H21N3O2S
H 1.4592 -2.5241 0.3752
H 3.0639 -2.0089 2.1592
H 0.6365 -1.6923 1.6870
H -2.3846 -2.4992 0.0806
C -0.3491 0.1555 0.4287
N 0.8442 -0.5629 -0.0189
H 0.7732 3.0533 0.9211
C 1.2574 2.2134 1.4129
H -2.4142 0.2639 2.2146
H 3.7862 -2.0306 -2.6950
O 1.1674 0.4298 -2.0868
H -1.1076 0.6655 -1.5236
H 2.3525 -1.3685 -3.5282
H -0.7135 -2.3999 -0.4609
H 2.6373 -0.2989 2.1084
C -2.1866 1.8147 -0.0573
H -3.3041 -1.0556 1.4769
O 2.3589 -1.3622 -1.4505
H 1.9598 1.7355 0.7319
H -0.1597 1.9344 -0.8162
C 1.4165 -0.4118 -1.2526
C -2.7086 2.7495 -1.0560
N -3.1311 3.4755 -1.8515
C 1.3819 -1.5771 0.9059
C -2.6113 -0.2410 1.2696
C 2.7248 -1.2026 1.5088
H 3.4759 -1.0521 0.7373
H 3.5188 -0.2666 -2.7814
S 0.0681 1.0084 2.0249
H -3.5422 0.2430 -0.6275
C -0.8954 1.1718 -0.5839
H -1.9430 -1.3809 -1.2160
C -3.2282 0.7482 0.2878
N -1.3642 -0.8440 0.7929
H 1.8006 2.5762 2.2826
H -1.9589 2.3899 0.8428
H -4.1137 1.2096 0.7250
C -1.6107 -1.8184 -0.2680
C 3.0436 -1.2404 -2.6997

Structure: CCN(C(=O)OC)[C@@]1(SC)C[C@@H](C#N)CCN1C

44
C19H20N2O3
C -1.5677 -2.0259 -0.3940
C 2.8911 -1.0240 1.5392
H -3.9878 -1.2949 -0.8038
C 0.6835 4.8934 1.1412
H -5.1645 -1.2778 1.3716
O 4.9420 -1.7609 1.0164
H 0.3342 -0.8887 1.2709
H -0.9404 3.1397 1.9373
H -0.6617 0.3742 -3.2325
O -2.2835 -2.9827 -0.6543
H 5.8149 -1.5938 1.3780
H -2.1401 1.0353 1.8435
H -3.6863 -0.7755 2.1975
N 4.1370 -0.9594 1.8316
C 0.0801 2.8902 0.0507
C 1.8454 -3.2779 -1.3395
H 0.9915 4.3892 2.0585
C -0.0783 -2.1868 -0.3858
C 0.1887 2.0067 -1.0136
H 1.9419 1.6699 -2.3105
H 2.2978 -0.3896 2.1877
H 2.2717 -3.9527 -2.0682
C 0.7543 -1.5574 0.5319
H -3.8427 0.3036 -0.0609
H 1.3447 5.7311 0.9487
C 0.8611 1.7909 -2.3516
H -0.3404 5.2544 1.2508
H 3.7453 -2.7954 -0.4734
C -1.4921 1.2958 1.0166
C -0.7942 2.5079 1.0743
C -0.5173 0.8184 -1.0705
H -0.1870 -3.5871 -1.9943
C -1.3711 0.4085 -0.0543
H 0.6078 2.5149 -3.1234
H 0.6845 -0.4549 -2.4206
C 2.1389 -1.7652 0.5212
H -3.7773 -2.3680 1.4296
C -4.0764 -1.3261 1.3422
C 2.6832 -2.6295 -0.4391
N -2.1042 -0.8066 -0.0755
C 0.4727 -3.0714 -1.3112
O 0.8055 4.0347 0.0225
C -3.5661 -0.7439 0.0357
C 0.0613 0.4375 -2.4207

Structure: CCN(C(=O)c1cccc(/C=N\O)c1)c1ccc(OC)c2c1CC2